# Conformers, calculated (gas phase, atoms numbered as in the SMILES, hydrogens last, machine-learned potential, ±0.4 kJ/mol)

## N[C@]12CCCCN[C@H]1CC[C@H](NC(=O)c1ccccc1)CN2

| conformer | shape | relative energy (kJ/mol) |
| --- | --- | --- |
| 1 | H23-N1-C2-C3 -41°; C10-C11-N12-C13 155°; C11-N12-C13-O14 0°; N12-C13-C15-C16 -27° | 0.00 |
| 2 | H23-N1-C2-C3 -52°; C10-C11-N12-C13 160°; C11-N12-C13-O14 2°; N12-C13-C15-C16 -24° | 5.51 |
| 3 | H23-N1-C2-C3 -53°; C10-C11-N12-C13 -66°; C11-N12-C13-O14 -2°; N12-C13-C15-C16 -25° | 12.89 |
| 4 | H23-N1-C2-C3 -175°; C10-C11-N12-C13 158°; C11-N12-C13-O14 2°; N12-C13-C15-C16 -24° | 12.90 |
| 5 | H23-N1-C2-C3 179°; C10-C11-N12-C13 -62°; C11-N12-C13-O14 1°; N12-C13-C15-C16 155° | 15.02 |

## N[C@]12CCCCN[C@@H]1CC[C@H](NC(=O)c1ccccc1)CN2

| conformer | shape | relative energy (kJ/mol) |
| --- | --- | --- |
| 1 | H23-N1-C2-C3 65°; C10-C11-N12-C13 80°; C11-N12-C13-O14 6°; N12-C13-C15-C16 21° | 0.00 |
| 2 | H23-N1-C2-C3 65°; C10-C11-N12-C13 85°; C11-N12-C13-O14 3°; N12-C13-C15-C16 -158° | 0.13 |
| 3 | H23-N1-C2-C3 -44°; C10-C11-N12-C13 76°; C11-N12-C13-O14 2°; N12-C13-C15-C16 159° | 7.04 |
| 4 | H23-N1-C2-C3 -65°; C10-C11-N12-C13 162°; C11-N12-C13-O14 -3°; N12-C13-C15-C16 159° | 12.67 |

## N[C@]12CCCCN[C@@H]1CC[C@@H](NC(=O)c1ccccc1)CN2

| conformer | shape | relative energy (kJ/mol) |
| --- | --- | --- |
| 1 | H23-N1-C2-C3 -52°; C10-C11-N12-C13 -148°; C11-N12-C13-O14 0°; N12-C13-C15-C16 27° | 0.00 |
| 2 | H23-N1-C2-C3 -59°; C10-C11-N12-C13 -167°; C11-N12-C13-O14 -4°; N12-C13-C15-C16 23° | 2.81 |
| 3 | H23-N1-C2-C3 81°; C10-C11-N12-C13 174°; C11-N12-C13-O14 -151°; N12-C13-C15-C16 -140° | 13.54 |
| 4 | H23-N1-C2-C3 -55°; C10-C11-N12-C13 -71°; C11-N12-C13-O14 148°; N12-C13-C15-C16 -46° | 15.39 |
| 5 | H23-N1-C2-C3 -53°; C10-C11-N12-C13 -155°; C11-N12-C13-O14 -149°; N12-C13-C15-C16 -139° | 15.67 |

## C#CC/C=C\C(=O)Cc1ccco1

| conformer | shape | relative energy (kJ/mol) |
| --- | --- | --- |
| 1 | C2-C3-C4-C5 -171°; C4-C5-C6-O7 -7°; C5-C6-C8-C9 -50°; C6-C8-C9-C10 119° | 0.00 |
| 2 | C2-C3-C4-C5 -169°; C4-C5-C6-O7 -8°; C5-C6-C8-C9 -43°; C6-C8-C9-C10 121° | 0.06 |
| 3 | C2-C3-C4-C5 -166°; C4-C5-C6-O7 -8°; C5-C6-C8-C9 -57°; C6-C8-C9-C10 -88° | 0.32 |
| 4 | C2-C3-C4-C5 -164°; C4-C5-C6-O7 -11°; C5-C6-C8-C9 -55°; C6-C8-C9-C10 -82° | 0.40 |
| 5 | C2-C3-C4-C5 -161°; C4-C5-C6-O7 -12°; C5-C6-C8-C9 -54°; C6-C8-C9-C10 -87° | 0.44 |

## CC(=O)c1c(Cl)c(OC(F)(F)F)cc(C(C)(C)C)c1C(F)F

| conformer | shape | relative energy (kJ/mol) |
| --- | --- | --- |
| 1 | C1-C2-C4-C5 79°; C5-C7-O8-C9 -102°; C7-O8-C9-F10 53°; C13-C14-C15-C16 5°; C14-C19-C20-F21 103° | 0.00 |
| 2 | C1-C2-C4-C5 -80°; C5-C7-O8-C9 -106°; C7-O8-C9-F10 171°; C13-C14-C15-C16 -121°; C14-C19-C20-F21 138° | 0.53 |
| 3 | C1-C2-C4-C5 85°; C5-C7-O8-C9 -102°; C7-O8-C9-F10 173°; C13-C14-C15-C16 -134°; C14-C19-C20-F21 -78° | 7.77 |
| 4 | C1-C2-C4-C5 85°; C5-C7-O8-C9 103°; C7-O8-C9-F10 -174°; C13-C14-C15-C16 -16°; C14-C19-C20-F21 43° | 7.96 |
| 5 | C1-C2-C4-C5 -87°; C5-C7-O8-C9 178°; C7-O8-C9-F10 -178°; C13-C14-C15-C16 -30°; C14-C19-C20-F21 61° | 11.39 |

## C/C=C(/n1cnc(OCC)n1)S(=O)(=O)[C@]12CCC[C@H]1CON2

| conformer | shape | relative energy (kJ/mol) |
| --- | --- | --- |
| 1 | C2-C3-N4-C5 -130°; N6-C7-O8-C9 -15°; C7-O8-C9-C10 -76°; C2-C3-S12-O13 6°; C3-S12-C15-C16 146°; hydrogen bond N22-H···O14 2.21 Å | 0.00 |
| 2 | C2-C3-N4-C5 -128°; N6-C7-O8-C9 2°; C7-O8-C9-C10 -179°; C2-C3-S12-O13 15°; C3-S12-C15-C16 -75° | 0.90 |
| 3 | C2-C3-N4-C5 129°; N6-C7-O8-C9 177°; C7-O8-C9-C10 -80°; C2-C3-S12-O13 -156°; C3-S12-C15-C16 173° | 1.05 |
| 4 | C2-C3-N4-C5 -139°; N6-C7-O8-C9 -171°; C7-O8-C9-C10 77°; C2-C3-S12-O13 16°; C3-S12-C15-C16 167° | 2.46 |
| 5 | C2-C3-N4-C5 -157°; N6-C7-O8-C9 -6°; C7-O8-C9-C10 -78°; C2-C3-S12-O13 -27°; C3-S12-C15-C16 -73° | 3.56 |